## Conformers (computed, gas phase, atoms numbered as in the SMILES, hydrogens last, ±0.1 kcal/mol)

### CN(CB(O)O)[C@@H]1S[C@@H](CO)CC[C@H]1F

conformer: shape | ΔE (kcal/mol)
- 1: C1-N2-C3-B4 78°; N2-C3-B4-O5 21°; C3-B4-O5-H21 -2°; C3-B4-O6-H22 -176°; C1-N2-C7-S8 -152°; N2 on C7 equatorial; C10 on C9 axial; F15 on C14 equatorial; hydrogen bond O5-H···N2 2.23 Å | 0.00
- 2: C1-N2-C3-B4 76°; N2-C3-B4-O5 24°; C3-B4-O5-H21 -2°; C3-B4-O6-H22 4°; C1-N2-C7-S8 -151°; N2 on C7 equatorial; C10 on C9 axial; F15 on C14 equatorial; hydrogen bond O5-H···N2 2.26 Å | 2.08
- 3: C1-N2-C3-B4 77°; N2-C3-B4-O5 -162°; C3-B4-O5-H21 4°; C3-B4-O6-H22 -1°; C1-N2-C7-S8 66°; hydrogen bond O6-H···N2 2.24 Å | 3.42
- 4: C1-N2-C3-B4 178°; N2-C3-B4-O5 165°; C3-B4-O5-H21 -6°; C3-B4-O6-H22 -177°; C1-N2-C7-S8 71°; N2 on C7 equatorial; C10 on C9 axial; F15 on C14 equatorial | 3.43
- 5: C1-N2-C3-B4 163°; N2-C3-B4-O5 -124°; C3-B4-O5-H21 5°; C3-B4-O6-H22 -180°; C1-N2-C7-S8 59°; N2 on C7 equatorial; C10 on C9 axial; F15 on C14 equatorial | 4.16

### CN(CB(O)O)[C@@H]1S[C@H](CO)CC[C@H]1F

- 1: C1-N2-C3-B4 -149°; N2-C3-B4-O5 17°; C3-B4-O5-H21 -8°; C3-B4-O6-H22 5°; C1-N2-C7-S8 -75°; N2 on C7 equatorial; C10 on C9 equatorial; F15 on C14 equatorial | 0.00
- 2: C1-N2-C3-B4 84°; N2-C3-B4-O5 16°; C3-B4-O5-H21 0°; C3-B4-O6-H22 -176°; C1-N2-C7-S8 -33°; N2 on C7 equatorial; C10 on C9 equatorial; F15 on C14 equatorial; hydrogen bond O5-H···N2 2.20 Å | 2.05

### CC(C)[C@@H]1CCC[C@@H](O)O1

- 1: C1-C2-C4-C5 -173°; C7-C8-O9-H26 -180°; C2 on C4 equatorial; O9 on C8 axial | 0.00
- 2: C1-C2-C4-C5 -173°; C7-C8-O9-H26 38°; C2 on C4 equatorial; O9 on C8 axial | 2.56
- 3: C1-C2-C4-C5 -167°; C7-C8-O9-H26 -179° | 3.29
- 4: C1-C2-C4-C5 -167°; C7-C8-O9-H26 48° | 5.79
- 5: C1-C2-C4-C5 -56°; C7-C8-O9-H26 178° | 6.31

### CC(C)[C@@H]1CCC[C@H](O)O1

- 1: C1-C2-C4-C5 180°; C7-C8-O9-H26 -173°; C2 on C4 equatorial; O9 on C8 equatorial | 0.00
- 2: C1-C2-C4-C5 64°; C7-C8-O9-H26 -173°; C2 on C4 equatorial; O9 on C8 equatorial | 0.21
- 3: C1-C2-C4-C5 63°; C7-C8-O9-H26 -62°; C2 on C4 equatorial; O9 on C8 equatorial | 0.78
- 4: C1-C2-C4-C5 -175°; C7-C8-O9-H26 -177° | 3.97
- 5: C1-C2-C4-C5 -57°; C7-C8-O9-H26 178° | 4.45